## Conformers of C1CN[C@H]2CSC[C@H]2C1, calculated (gas phase, atoms numbered as in the SMILES, hydrogens last, ±0.1 kcal/mol)

conformer,shape,relative energy (kcal/mol)
1,C5 on C4 equatorial; C7 on C8 axial,0.00
2,C5 on C4 axial; C7 on C8 equatorial,0.74
3,differs in other angles,5.75
4,differs in other angles,7.24